**Geometry (computed, gas phase, Å, at the energy minimum)**

CC[C@]1(NO)C[C@@H](C(=O)OC(C)=O)S[C@H]1F, C9H14FNO4S:

Rotational constants (GHz): 0.853, 0.368, 0.323

30
C9H14FNO4S
C -1.73 0.29 1.03
F 2.34 0.04 0.08
O -1.27 0.47 2.32
H 1.00 -1.74 0.22
C -1.16 1.75 2.81
C -0.34 1.76 4.05
C 0.75 -1.11 -2.47
H 1.89 -2.76 -1.63
H -0.35 2.75 4.49
C 0.33 -0.41 -1.18
C 2.02 -1.94 -2.34
H -1.81 -0.30 -1.53
H -0.89 1.06 -2.20
O -0.73 -2.36 -0.41
S 0.47 1.90 0.25
C 1.35 0.63 -0.70
H 0.88 -0.35 -3.24
H -1.86 2.00 -0.20
C -1.16 1.17 -0.07
H 0.68 1.48 3.79
N 0.13 -1.29 -0.03
H -0.07 -1.75 -2.78
C -0.97 0.37 -1.36
H 2.27 -2.39 -3.30
H -0.72 1.02 4.75
O -2.55 -0.55 0.83
H -1.54 -2.16 0.08
O -1.69 2.69 2.29
H 1.87 1.10 -1.54
H 2.87 -1.34 -2.02

CC[C@]1(NO)NNC[C@]1(F)OC, C6H14FN3O2:

Rotational constants (GHz): 1.263, 0.888, 0.693

26
C6H14FN3O2
N 1.93 1.46 -0.55
C -0.25 0.69 -0.28
H -1.05 -0.71 -1.67
C -1.43 0.08 -1.02
H 2.59 0.43 1.18
H -1.08 1.27 1.49
H 2.33 -2.39 0.45
H 1.83 2.24 0.08
H 2.67 -0.48 -0.34
H 0.79 0.80 -2.04
H 1.04 -3.52 -0.01
H -1.85 0.87 -1.65
H -1.05 3.29 -0.21
H -2.09 -1.21 0.59
H -3.29 -0.94 -0.67
C 0.67 -0.33 0.46
H -2.95 0.33 0.50
O 0.47 -1.59 -0.06
O -1.58 2.58 0.16
H 1.00 -2.73 1.58
N 0.66 1.37 -1.21
C -2.50 -0.47 -0.09
N -0.59 1.71 0.72
F 0.37 -0.37 1.82
C 1.26 -2.61 0.54
C 2.09 0.23 0.24

CCC1(NO/C=N\c2nnoc2C(=O)OC)CCCC1, C12H18N4O4:

Rotational constants (GHz): 0.530, 0.220, 0.192

38
C12H18N4O4
C -1.15 -1.98 -0.63
H 0.02 1.40 0.98
C 2.40 1.56 -1.53
H -0.20 -1.88 1.98
C -2.31 0.71 1.61
C 1.58 3.23 -2.93
H -2.07 0.96 2.65
C -3.72 0.14 1.55
H -2.28 1.65 1.05
C 2.24 -0.10 1.48
H 1.63 3.46 -3.99
H -1.62 -2.37 -1.53
H -1.80 -1.62 2.66
H -2.34 -0.19 -0.78
H 2.09 0.12 2.53
H -1.46 -3.59 0.84
O 2.30 2.00 -2.78
H -2.83 -2.52 0.61
H -4.43 0.85 1.96
C -1.34 -0.47 -0.44
C 3.53 -0.46 -0.37
H -3.80 -0.78 2.13
H 2.04 4.01 -2.34
C -1.21 -0.21 1.08
O 3.66 -0.24 -2.55
N 4.36 -1.39 -2.14
H -4.03 -0.08 0.53
H 0.55 3.10 -2.62
C 3.16 0.31 -1.44
N 0.03 0.49 1.44
N 3.39 -0.31 0.99
O 1.11 -0.17 0.75
C -1.22 -1.61 1.73
H -0.63 0.12 -1.01
H -0.08 -2.21 -0.67
N 4.27 -1.50 -0.89
C -1.74 -2.56 0.66
O 1.92 2.13 -0.57

CC[C@]1(NS(=O)(=O)[C@H]2CCCCN2)CN1, C9H19N3O2S:

Rotational constants (GHz): 1.147, 0.321, 0.299

34
C9H19N3O2S
H -0.51 3.60 -0.30
N 2.54 1.20 -2.06
C 0.48 4.01 -0.49
C -0.43 -1.03 0.53
H 0.62 3.31 -2.53
N -1.26 -1.59 -0.52
C -0.91 -2.94 2.05
H -2.20 -1.19 -0.42
H -1.85 -0.99 2.14
H -1.28 -3.23 3.03
H -0.34 -3.44 -0.64
H -0.40 1.02 -1.85
H 1.04 3.96 0.45
S -0.44 0.75 0.35
H -2.00 -3.40 -1.21
C 2.67 1.37 -0.60
H -2.83 -3.22 1.11
H 2.16 3.71 -1.81
H 0.36 5.06 -0.76
H 2.30 0.23 -2.24
O -1.82 1.13 0.23
O 0.40 1.30 1.36
H -0.17 -0.99 2.67
C 1.45 1.81 -1.29
C -0.86 -1.42 1.94
H 0.60 -1.34 0.35
N 0.28 0.98 -1.10
H 0.10 -3.34 1.95
H 2.61 0.50 0.03
H -1.77 -4.62 0.99
H 3.38 2.12 -0.29
C -1.33 -3.05 -0.42
C -1.79 -3.53 0.95
C 1.19 3.26 -1.60